# Calculated tautomeric equilibria (gas phase, 298.15 K, machine-learned potential, ±0.5 kcal/mol)

tautomer A: tautomer B, ΔH (A to B) (kcal/mol), ΔG (A to B) (kcal/mol), B at equilibrium (%)
CN(C)CN=C(O)CCl: CN(C)CNC(=O)CCl, -12.1, -12.6, >99
CN(C)CNC(O)=CCl: CN(C)CNC(=O)CCl, -21.4, -22.1, >99
CN(C)CN=C(O)CF: CN(C)CNC(=O)CF, -12.9, -13.3, >99
CN(C)CNC(O)=CF: CN(C)CNC(=O)CF, -25.8, -26.4, >99
CN(C)CN=C(O)CP(C)(C)=O: CN(C)CNC(=O)CP(C)(C)=O, -12.8, -13.4, >99
CN(C)CNC(O)=CP(C)(C)=O: CN(C)CNC(=O)CP(C)(C)=O, -13.7, -13.9, >99
CN(C)CN=C(O)CS(C)(=O)=O: CN(C)CNC(=O)CS(C)(=O)=O, -10.1, -10.9, >99
CN(C)CNC(O)=CS(C)(=O)=O: CN(C)CNC(=O)CS(C)(=O)=O, -14.2, -14.5, >99
CN(C)CN=C(O)C[N+](=O)[O-]: CN(C)CNC(=O)C[N+](=O)[O-], -9.5, -10.0, >99
CN(C)CNC(O)=C=[N+]([O-])O: CN(C)CNC(=O)C[N+](=O)[O-], -56.6, -55.9, >99
CN(C)CN=C(O)C=[N+]([O-])O: CN(C)CNC(=O)C[N+](=O)[O-], -14.8, -16.2, >99
CN(C)CNC(O)=C[N+](=O)[O-]: CN(C)CNC(=O)C[N+](=O)[O-], -8.9, -9.4, >99
CN(C)CNC(O)=Cc1ccc(N)cc1: CN(C)CNC(=O)Cc1ccc(N)cc1, -20.8, -21.4, >99
CN(C)CN=C(O)Cc1ccc(N)cc1: CN(C)CNC(=O)Cc1ccc(N)cc1, -11.2, -11.9, >99
CNC(O)=CB(O)O: CNC(=O)CB(O)O, -16.8, -17.3, >99
CN=C(O)CB(O)O: CNC(=O)CB(O)O, -14.3, -14.8, >99
CNC(O)=CC#N: CNC(=O)CC#N, -14.5, -15.3, >99